Calculated conformers (gas phase, atoms numbered as in the SMILES, hydrogens last, from a machine-learned potential, ±0.004 eV)

**CNc1c(CCl)nc([Si](C)(C)C)c(NN)c1OC(F)(F)F**

conformer: shape | ΔE (eV)
- 1: C1-N2-C3-C4 173°; C3-C4-C5-Cl6 70°; N7-C8-Si9-C10 -3°; C8-C13-N14-N15 -116°; C13-N14-N15-H38 -90° | 0.000
- 2: C1-N2-C3-C4 116°; C3-C4-C5-Cl6 70°; N7-C8-Si9-C10 19°; C8-C13-N14-N15 -43°; C13-N14-N15-H38 -88° | 0.016
- 3: C1-N2-C3-C4 -35°; C3-C4-C5-Cl6 -66°; N7-C8-Si9-C10 99°; C8-C13-N14-N15 47°; C13-N14-N15-H38 24° | 0.030
- 4: C1-N2-C3-C4 112°; C3-C4-C5-Cl6 70°; N7-C8-Si9-C10 123°; C8-C13-N14-N15 120°; C13-N14-N15-H38 91° | 0.036
- 5: C1-N2-C3-C4 173°; C3-C4-C5-Cl6 70°; N7-C8-Si9-C10 -5°; C8-C13-N14-N15 -119°; C13-N14-N15-H38 -149° | 0.074

**CNc1c(CSc2cnns2)cnn1C(F)(F)F**

- 1: C1-N2-C3-C4 -12°; C3-C4-C5-S6 -106°; C4-C5-S6-C7 62°; C5-S6-C7-C8 107°; N13-N14-C15-F16 150° | 0.000
- 2: C1-N2-C3-C4 28°; C3-C4-C5-S6 66°; C4-C5-S6-C7 42°; C5-S6-C7-C8 -94°; N13-N14-C15-F16 93° | 0.019
- 3: C1-N2-C3-C4 18°; C3-C4-C5-S6 81°; C4-C5-S6-C7 180°; C5-S6-C7-C8 179°; N13-N14-C15-F16 -149° | 0.028
- 4: C1-N2-C3-C4 128°; C3-C4-C5-S6 -105°; C4-C5-S6-C7 60°; C5-S6-C7-C8 -93°; N13-N14-C15-F16 142° | 0.043

**CNc1c(Cl)c(C(C)(C)N)nc(C(N)=O)c1Sc1nnon1**

- 1: C1-N2-C3-C4 -135°; C4-C6-C7-C8 68°; C6-C7-N10-H33 60°; N11-C12-C13-N14 -18°; C12-C13-N14-H35 171° | 0.000
- 2: C1-N2-C3-C4 127°; C4-C6-C7-C8 -178°; C6-C7-N10-H33 -60°; N11-C12-C13-N14 17°; C12-C13-N14-H35 -172° | 0.080
- 3: C1-N2-C3-C4 -45°; C4-C6-C7-C8 63°; C6-C7-N10-H33 58°; N11-C12-C13-N14 -21°; C12-C13-N14-H35 14° | 0.127
- 4: C1-N2-C3-C4 46°; C4-C6-C7-C8 70°; C6-C7-N10-H33 59°; N11-C12-C13-N14 21°; C12-C13-N14-H35 -13° | 0.128
- 5: C1-N2-C3-C4 44°; C4-C6-C7-C8 178°; C6-C7-N10-H33 -77°; N11-C12-C13-N14 -16°; C12-C13-N14-H35 13° | 0.185

**CNc1c(Cl)c(S(C)(=O)=O)cc(NO)c1[N+](=O)[O-]**

- 1: C1-N2-C3-C4 151°; C4-C6-S7-C8 69°; C11-C12-N13-O14 -18°; C12-N13-O14-H28 119°; C12-C15-N16-O17 126°; hydrogen bond N13-H···O18 2.09 Å | 0.000
- 2: C1-N2-C3-C4 50°; C4-C6-S7-C8 71°; C11-C12-N13-O14 -15°; C12-N13-O14-H28 118°; C12-C15-N16-O17 -34°; hydrogen bond N2-H···O18 1.88 Å; hydrogen bond N13-H···O17 1.98 Å | 0.055
- 3: C1-N2-C3-C4 -51°; C4-C6-S7-C8 65°; C11-C12-N13-O14 15°; C12-N13-O14-H28 -116°; C12-C15-N16-O17 34°; hydrogen bond N2-H···O18 1.88 Å; hydrogen bond N13-H···O17 1.98 Å | 0.063
- 4: C1-N2-C3-C4 89°; C4-C6-S7-C8 70°; C11-C12-N13-O14 17°; C12-N13-O14-H28 -120°; C12-C15-N16-O17 56°; hydrogen bond N13-H···O17 2.14 Å | 0.117
- 5: C1-N2-C3-C4 89°; C4-C6-S7-C8 -68°; C11-C12-N13-O14 16°; C12-N13-O14-H28 -121°; C12-C15-N16-O17 56°; hydrogen bond N13-H···O17 2.15 Å | 0.131

**CNc1c(Cl)cc2cc3ncncc3cc2c1C(N)=O**

- 1: C1-N2-C3-C4 -118°; C16-C17-C18-N19 -128°; C17-C18-N19-H30 -172° | 0.000
- 2: C1-N2-C3-C4 129°; C16-C17-C18-N19 122°; C17-C18-N19-H30 19° | 0.003
- 3: C1-N2-C3-C4 138°; C16-C17-C18-N19 119°; C17-C18-N19-H30 175° | 0.003
- 4: C1-N2-C3-C4 -172°; C16-C17-C18-N19 76°; C17-C18-N19-H30 -6° | 0.059
- 5: C1-N2-C3-C4 69°; C16-C17-C18-N19 -47°; C17-C18-N19-H30 -8°; hydrogen bond N2-H···O20 1.97 Å | 0.088

**CNc1c(Cl)ccc(NS(=O)(=O)c2ccccc2)c1CCO**

- 1: C1-N2-C3-C4 93°; C7-C8-N9-S10 59°; C8-N9-S10-O11 178°; N9-S10-C13-C14 100°; C8-C19-C20-C21 95° | 0.000
- 2: C1-N2-C3-C4 113°; C7-C8-N9-S10 84°; C8-N9-S10-O11 34°; N9-S10-C13-C14 108°; C8-C19-C20-C21 -82°; hydrogen bond N9-H···O22 1.88 Å | 0.045
- 3: C1-N2-C3-C4 89°; C7-C8-N9-S10 9°; C8-N9-S10-O11 170°; N9-S10-C13-C14 45°; C8-C19-C20-C21 88°; hydrogen bond N9-H···O22 1.98 Å | 0.049
- 4: C1-N2-C3-C4 89°; C7-C8-N9-S10 6°; C8-N9-S10-O11 172°; N9-S10-C13-C14 -130°; C8-C19-C20-C21 88°; hydrogen bond N9-H···O22 1.98 Å | 0.050
- 5: C1-N2-C3-C4 -119°; C7-C8-N9-S10 -67°; C8-N9-S10-O11 56°; N9-S10-C13-C14 80°; C8-C19-C20-C21 81° | 0.080